# Calculated reaction enthalpies from bond strengths (gas phase, 298.15 K, bond dissociation enthalpies in kcal/mol, from a machine-learned potential, ±0.5 kcal/mol)

NS(=O)(=O)C1CCCO1 + ClCl → NS(=O)(=O)C1CCC(Cl)O1 + Cl
Broken: C-H in NS(=O)(=O)C1CCCO1 95.5, Cl-Cl in ClCl 57.8
Formed: C-Cl in NS(=O)(=O)C1CCC(Cl)O1 83.9, H-Cl in Cl 103.0
ΔH = 153.3 - 186.9 = -33.6 kcal/mol